Reaction energies, computed (isolated molecules, 298.15 K, ±0.5 kcal/mol)

reaction,type,reaction enthalpy (kcal/mol),ΔG (kcal/mol)
CP(C)C1C=N1 + [H][H] (hydrogen) -> CP(C)C1CN1,hydrogenation of the C=N bond,-35.8,-26.8
CP(C)C1C=N1 + ClCl (chlorine) -> CP(C)C1(Cl)C=N1 + Cl (hydrogen chloride),chlorination of a saturated carbon,-32.0,-31.2
CP(C)C1C=N1 + ClCl (chlorine) -> CP(CCl)C1C=N1 + Cl (hydrogen chloride),chlorination of a saturated carbon,-26.3,-25.9